## Reaction enthalpies from bond strengths, computed (isolated molecules, 298.15 K, bond dissociation enthalpies in kcal/mol, from a machine-learned potential, ±0.5 kcal/mol)

N#CCC1C=COC=C1 + F (hydrogen fluoride) → FCC1C=COC=C1 + C#N (hydrogen cyanide); broken C-C in N#CCC1C=COC=C1 122.0, F-H in F (hydrogen fluoride) 136.3; formed C-F in FCC1C=COC=C1 113.6, C-H in C#N (hydrogen cyanide) 126.3; ΔH 258.3 - 239.9 = 18.4 kcal/mol

CCNC(=O)C(N)C(C)(C)C + Cl (hydrogen chloride) → CCNC(=O)C(N)C(C)(C)CCl + [H][H] (hydrogen); broken C-H in CCNC(=O)C(N)C(C)(C)C 102.3, Cl-H in Cl (hydrogen chloride) 103.0; formed C-Cl in CCNC(=O)C(N)C(C)(C)CCl 86.9, H-H in [H][H] (hydrogen) 104.1; ΔH 205.3 - 191.0 = 14.3 kcal/mol

COC(=O)c1ccc(C(N)=O)s1 + S (hydrogen sulfide) → COC(=O)c1ccc(S)s1 + NC=O (formamide); broken C-C in COC(=O)c1ccc(C(N)=O)s1 104.6, S-H in S (hydrogen sulfide) 90.9; formed C-S in COC(=O)c1ccc(S)s1 91.2, C-H in NC=O (formamide) 93.8; ΔH 195.5 - 185.0 = 10.5 kcal/mol

CC1CC(N)CCCN1 + Cl (hydrogen chloride) → CC1(Cl)CC(N)CCCN1 + [H][H] (hydrogen); broken C-H in CC1CC(N)CCCN1 89.2, Cl-H in Cl (hydrogen chloride) 103.0; formed C-Cl in CC1(Cl)CC(N)CCCN1 82.7, H-H in [H][H] (hydrogen) 104.1; ΔH 192.2 - 186.8 = 5.4 kcal/mol

CCCN=CCc1ccccc1 + C (methane) → CC(C)CN=CCc1ccccc1 + [H][H] (hydrogen); broken C-H in CCCN=CCc1ccccc1 100.0, C-H in C (methane) 104.7; formed C-C in CC(C)CN=CCc1ccccc1 89.9, H-H in [H][H] (hydrogen) 104.1; ΔH 204.7 - 194.0 = 10.7 kcal/mol

CC(C)c1cccc(F)n1 + CCl (chloromethane) → CC(C)C (isobutane) + Fc1cccc(Cl)n1; broken C-C in CC(C)c1cccc(F)n1 99.8, C-Cl in CCl (chloromethane) 83.6; formed C-C in CC(C)C (isobutane) 88.2, C-Cl in Fc1cccc(Cl)n1 93.3; ΔH 183.4 - 181.5 = 1.9 kcal/mol

CS(=O)CC(CN)c1ccc([N+](=O)[O-])cc1 + ClCl (chlorine) → Cl (hydrogen chloride) + CS(=O)CC(Cl)(CN)c1ccc([N+](=O)[O-])cc1; broken H-C in CS(=O)CC(CN)c1ccc([N+](=O)[O-])cc1 87.1, Cl-Cl in ClCl (chlorine) 57.8; formed H-Cl in Cl (hydrogen chloride) 103.0, C-Cl in CS(=O)CC(Cl)(CN)c1ccc([N+](=O)[O-])cc1 69.9; ΔH 144.9 - 172.9 = -28.0 kcal/mol